# Computed conformers of C#C[C@@H](N)C(=O)OCC(C)(C)C (gas phase, atoms numbered as in the SMILES, hydrogens last, from a machine-learned potential, ±0.4 kJ/mol)

| conformer | shape | ΔE (kJ/mol) |
| --- | --- | --- |
| 1 | C2-C3-N4-H15 77°; C2-C3-C5-O6 -98°; C3-C5-O7-C8 -174°; C5-O7-C8-C9 104°; O7-C8-C9-C10 59° | 0.00 |
| 2 | C2-C3-N4-H15 -40°; C2-C3-C5-O6 -100°; C3-C5-O7-C8 -175°; C5-O7-C8-C9 176°; O7-C8-C9-C10 -61° | 0.79 |
| 3 | C2-C3-N4-H15 77°; C2-C3-C5-O6 -98°; C3-C5-O7-C8 -176°; C5-O7-C8-C9 179°; O7-C8-C9-C10 179° | 0.84 |
| 4 | C2-C3-N4-H15 76°; C2-C3-C5-O6 -96°; C3-C5-O7-C8 -177°; C5-O7-C8-C9 -106°; O7-C8-C9-C10 -179° | 2.55 |
| 5 | C2-C3-N4-H15 58°; C2-C3-C5-O6 105°; C3-C5-O7-C8 179°; C5-O7-C8-C9 -173°; O7-C8-C9-C10 61° | 5.25 |